Isomers, computed (isolated molecules, 298.15 K):

**C4H6S (±1 kJ/mol)**

isomer: relative enthalpy (kJ/mol)
C=C/C=C/S: 0
C=CCC=S: 25

**C11H14BF3N4O5 (±1.4 kJ/mol)**

COC(=O)[C@@H]1C[C@H](B(O)O)N(CC(=O)c2nnc(C(F)(F)F)[nH]2)C1: 0
COC(=O)[C@@H]1C[C@@H](B(O)O)N(CC(=O)c2nnc(C(F)(F)F)[nH]2)C1: 15

**C9H9F3OS (±1 kJ/mol)**

C=C[C@@H](C#CC)S/C=C\OC(F)(F)F: 0
C=C[C@@H](C#CC)S/C=C/OC(F)(F)F: 5

**C14H25BN2O3 (±1.3 kJ/mol)**

CC(=O)N[C@@H]1CC[C@@](C#N)(B(O)O)C[C@@H](C(C)(C)C)C1: 0
CC(=O)N[C@@H]1CC[C@](C#N)(B(O)O)C[C@H](C(C)(C)C)C1: 7
CC(=O)N[C@@H]1CC[C@](C#N)(B(O)O)C[C@@H](C(C)(C)C)C1: 15

**C4H11BO4S (±0.8 kJ/mol)**

CS[C@@H](O)[C@H](O)CB(O)O: 0
CS[C@@H](O)[C@@H](O)CB(O)O: 15

**C17H21N3O2S (±1.4 kJ/mol)**

Cc1c(CO[C@@H](C#N)[C@H](C)c2ccc(C(C)C)cn2)noc1S: 0
Cc1c(CO[C@@H](C#N)[C@@H](C)c2ccc(C(C)C)cn2)noc1S: 5

**C12H11BO3 (±3 kJ/mol)**

CC(=O)c1ccc2ccccc2c1B(O)O: 0
OB(O)c1ccc(Oc2ccccc2)cc1: 60
OB(O)c1cccc(/C=C/c2ccco2)c1: 118
OB(O)/C=C/c1cccc(-c2ccco2)c1: 121

**C11H12N2O (±1 kJ/mol)**

N#Cc1ccc(CO/C=C/CN)cc1: 0
N#Cc1ccc(CO/C=C\CN)cc1: 5